# Calculated conformers (gas phase, atoms numbered as in the SMILES, hydrogens last, from a machine-learned potential, ±0.1 kcal/mol)

## COC(=O)[C@H]1CC[C@@H](F)C[C@@H]1CN

conformer: shape | ΔE (kcal/mol)
1: C1-O2-C3-O4 0°; O2-C3-C5-C6 -45°; C10-C11-C12-N13 -68°; C11-C12-N13-H28 162°; C3 on C5 equatorial; F9 on C8 axial; C12 on C11 equatorial | 0.00
2: C1-O2-C3-O4 -4°; O2-C3-C5-C6 101°; C10-C11-C12-N13 -176°; C11-C12-N13-H28 -179°; C3 on C5 equatorial; F9 on C8 axial; C12 on C11 equatorial | 0.58
3: C1-O2-C3-O4 1°; O2-C3-C5-C6 -51°; C10-C11-C12-N13 -70°; C11-C12-N13-H28 -65°; C3 on C5 equatorial; F9 on C8 axial; C12 on C11 equatorial | 1.35
4: C1-O2-C3-O4 0°; O2-C3-C5-C6 115°; C10-C11-C12-N13 177°; C11-C12-N13-H28 -47°; C3 on C5 equatorial; F9 on C8 axial; C12 on C11 equatorial | 1.70

## COC(=O)[C@H]1CC[C@H](F)OC1

1: C1-O2-C3-O4 -1°; O2-C3-C5-C6 -177°; C3 on C5 axial; F9 on C8 axial | 0.00
2: C1-O2-C3-O4 0°; O2-C3-C5-C6 22°; C3 on C5 axial; F9 on C8 axial | 1.08
3: C1-O2-C3-O4 0°; O2-C3-C5-C6 30°; C3 on C5 axial; F9 on C8 axial | 1.12
4: C1-O2-C3-O4 0°; O2-C3-C5-C6 76°; C3 on C5 equatorial; F9 on C8 equatorial | 2.94

## COC(=O)[C@H]1CC[C@H](F)S1

1: C1-O2-C3-O4 -3°; O2-C3-C5-C6 169° | 0.00
2: C1-O2-C3-O4 2°; O2-C3-C5-C6 -30° | 1.57
3: C1-O2-C3-O4 -1°; O2-C3-C5-C6 172° | 3.56

## COC(=O)[C@H]1CC[C@@H](F)S1

1: C1-O2-C3-O4 -3°; O2-C3-C5-C6 170° | 0.00
2: C1-O2-C3-O4 3°; O2-C3-C5-C6 -38° | 1.02
3: C1-O2-C3-O4 -4°; O2-C3-C5-C6 169° | 1.32
4: C1-O2-C3-O4 1°; O2-C3-C5-C6 54° | 1.90

## COC(=O)[C@H]1CC[C@H](N(Cc2ncc[nH]2)C(N)=O)N1

1: C1-O2-C3-O4 0°; O2-C3-C5-C6 -134°; C7-C8-N9-C10 94°; C8-N9-C10-C11 -71°; N9-C10-C11-N12 104°; hydrogen bond N15-H···O18 2.13 Å; hydrogen bond N17-H···N19 2.04 Å | 0.00
2: C1-O2-C3-O4 1°; O2-C3-C5-C6 67°; C7-C8-N9-C10 104°; C8-N9-C10-C11 103°; N9-C10-C11-N12 -108°; hydrogen bond N15-H···O18 2.11 Å; hydrogen bond N17-H···N19 1.99 Å; hydrogen bond N19-H···O4 2.23 Å | 1.16
3: C1-O2-C3-O4 0°; O2-C3-C5-C6 -129°; C7-C8-N9-C10 -53°; C8-N9-C10-C11 -100°; N9-C10-C11-N12 -121°; hydrogen bond N15-H···N19 2.07 Å | 1.18
4: C1-O2-C3-O4 0°; O2-C3-C5-C6 68°; C7-C8-N9-C10 111°; C8-N9-C10-C11 108°; N9-C10-C11-N12 -109°; hydrogen bond N15-H···O18 2.07 Å; hydrogen bond N17-H···N19 2.05 Å | 1.23
5: C1-O2-C3-O4 0°; O2-C3-C5-C6 -143°; C7-C8-N9-C10 -53°; C8-N9-C10-C11 -100°; N9-C10-C11-N12 -120°; hydrogen bond N15-H···N19 2.08 Å | 1.25

## COC(=O)[C@H]1CC[C@H](N(N)[Si](C)(C)C)CO1

1: C1-O2-C3-O4 2°; O2-C3-C5-C6 -88°; C7-C8-N9-N10 -55°; C8-N9-N10-H26 70°; C8-N9-Si11-C12 -24°; C3 on C5 equatorial; N9 on C8 equatorial | 0.00
2: C1-O2-C3-O4 0°; O2-C3-C5-C6 -113°; C7-C8-N9-N10 -59°; C8-N9-N10-H26 51°; C8-N9-Si11-C12 -96°; C3 on C5 equatorial; N9 on C8 equatorial | 0.08
3: C1-O2-C3-O4 1°; O2-C3-C5-C6 80°; C7-C8-N9-N10 152°; C8-N9-N10-H26 -70°; C8-N9-Si11-C12 31°; C3 on C5 equatorial; N9 on C8 equatorial | 1.46
4: C1-O2-C3-O4 1°; O2-C3-C5-C6 71°; C7-C8-N9-N10 -69°; C8-N9-N10-H26 -70°; C8-N9-Si11-C12 -91° | 2.02
5: C1-O2-C3-O4 1°; O2-C3-C5-C6 -110°; C7-C8-N9-N10 71°; C8-N9-N10-H26 -74°; C8-N9-Si11-C12 49°; C3 on C5 equatorial; N9 on C8 equatorial | 2.62